Relaxed molecules, computed positions (Å). Atoms in the order of the SMILES, hydrogens last

C[S@](=O)C[C@H](N)O

C1: at (-1.970, -0.119, -1.174)
S2: at (-0.576, -1.247, -1.152)
O3: at (-0.793, -2.149, 0.019)
C4: at (0.700, -0.054, -0.673)
C5: at (0.639, 0.348, 0.798)
N6: at (1.576, 1.412, 1.019)
O7: at (0.932, -0.757, 1.625)
H8: at (-2.069, 0.375, -0.210)
H9: at (-2.848, -0.730, -1.370)
H10: at (-1.832, 0.605, -1.976)
H11: at (1.655, -0.545, -0.869)
H12: at (0.599, 0.810, -1.328)
H13: at (-0.354, 0.741, 1.035)
H14: at (1.497, 1.730, 1.976)
H15: at (2.517, 1.051, 0.914)
H16: at (0.328, -1.470, 1.362)

N/C=N\C(=O)CF

N1: at (-0.346, 1.156, 1.813)
C2: at (-0.290, -0.156, 1.581)
N3: at (-0.071, -0.764, 0.452)
C4: at (0.137, 0.013, -0.675)
O5: at (0.155, 1.230, -0.749)
C6: at (0.349, -0.863, -1.888)
F7: at (0.558, -0.115, -3.015)
H8: at (-0.526, 1.495, 2.737)
H9: at (-0.198, 1.780, 1.030)
H10: at (-0.449, -0.780, 2.454)
H11: at (-0.531, -1.491, -2.027)
H12: at (1.212, -1.506, -1.715)